# Reaction enthalpies from bond strengths (computed, gas phase, 298.15 K, bond dissociation enthalpies in kcal/mol, ±0.5 kcal/mol)

OCCC1CC1C(F)F + [H][H] → FC(F)C1CC1 + CCO
Broken: C-C in OCCC1CC1C(F)F 100.7, H-H in [H][H] 104.1
Formed: C-H in FC(F)C1CC1 109.4, C-H in CCO 101.9
ΔH = 204.8 - 211.3 = -6.5 kcal/mol